# Bond dissociation enthalpies (calculated, isolated molecules, 298.15 K, some bonds left out, ±0.02 eV)

## C=Cc1cccc2ccccc12

bond: radicals formed | bond dissociation enthalpy (eV)
C-C: [CH]=C + [c]1cccc2ccccc12 | 4.976
C-H: [CH]=Cc1cccc2ccccc12 + [H] | 4.835
C-H: C=[C]c1cccc2ccccc12 + [H] | 4.295
C-H: C=Cc1[c]ccc2ccccc12 + [H] | 4.887
C-H: C=Cc1c[c]cc2ccccc12 + [H] | 4.886
C-H: C=Cc1cc[c]c2ccccc12 + [H] | 4.909
C-H: C=Cc1cccc2[c]cccc12 + [H] | 4.899
C-H: C=Cc1cccc2c[c]ccc12 + [H] | 4.893
C-H: C=Cc1cccc2cc[c]cc12 + [H] | 4.884
C-H: C=Cc1cccc2ccc[c]c12 + [H] | 4.843

## O=C(O)c1cccc(S(=O)(=O)NCS)c1

C-O: O=[C]c1cccc(S(=O)(=O)NCS)c1 + [OH] | 4.778
C-C: O=[C]O + O=S(=O)(NCS)c1c[c]ccc1 | 4.614
C-S: O=C(O)c1c[c]ccc1 + O=[S](=O)NCS | 3.705
N-S: O=C(O)c1cccc([S](=O)=O)c1 + [NH]CS | 3.191
C-N: [NH]S(=O)(=O)c1cccc(C(=O)O)c1 + [CH2]S | 3.613
C-S: [CH2]NS(=O)(=O)c1cccc(C(=O)O)c1 + [SH] | 3.031
O-H: [O]C(=O)c1cccc(S(=O)(=O)NCS)c1 + [H] | 4.791
C-H: O=C(O)c1[c]ccc(S(=O)(=O)NCS)c1 + [H] | 4.994
C-H: O=C(O)c1c[c]cc(S(=O)(=O)NCS)c1 + [H] | 4.931
C-H: O=C(O)c1cc[c]c(S(=O)(=O)NCS)c1 + [H] | 4.977
N-H: O=C(O)c1cccc(S(=O)(=O)[N]CS)c1 + [H] | 4.391
C-H: O=C(O)c1cccc(S(=O)(=O)N[CH]S)c1 + [H] | 4.014
S-H: O=C(O)c1cccc(S(=O)(=O)NC[S])c1 + [H] | 3.837
C-H: O=C(O)c1[c]c(S(=O)(=O)NCS)ccc1 + [H] | 5.014

## NC(C=O)C(=O)NCCO

C-N: [NH2] + O=C[CH]C(=O)NCCO | 3.456
C-C: N[CH]C(=O)NCCO + [CH]=O | 3.157
C-C: N[CH]C=O + O=[C]NCCO | 2.912
C-N: NC([C]=O)C=O + [NH]CCO | 4.433
C-N: [NH]C(=O)C(N)C=O + [CH2]CO | 4.496
C-C: [CH2]NC(=O)C(N)C=O + [CH2]O | 3.552
C-O: [CH2]CNC(=O)C(N)C=O + [OH] | 4.193
N-H: [NH]C(C=O)C(=O)NCCO + [H] | 4.438
C-H: N[C](C=O)C(=O)NCCO + [H] | 3.181
C-H: NC([C]=O)C(=O)NCCO + [H] | 4.061
N-H: NC(C=O)C(=O)[N]CCO + [H] | 4.852
C-H: NC(C=O)C(=O)N[CH]CO + [H] | 4.055
C-H: NC(C=O)C(=O)NC[CH]O + [H] | 4.027
O-H: NC(C=O)C(=O)NCC[O] + [H] | 4.620

## O=[N+]([O-])C1OC(F)CC1C(F)(F)[N+](=O)[O-]

C-F: O=[N+]([O-])C1O[CH]CC1C(F)(F)[N+](=O)[O-] + [F] | 5.062
C-C: O=[N+]([O-])C1[CH]CC(F)O1 + O=[N+]([O-])[C](F)F | 4.037
C-F: O=[N+]([O-])[C](F)C1CC(F)OC1[N+](=O)[O-] + [F] | 4.920
C-H: O=[N+]([O-])[C]1OC(F)CC1C(F)(F)[N+](=O)[O-] + [H] | 4.132
C-H: O=[N+]([O-])C1O[C](F)CC1C(F)(F)[N+](=O)[O-] + [H] | 4.436
C-H: O=[N+]([O-])C1OC(F)[CH]C1C(F)(F)[N+](=O)[O-] + [H] | 4.428
C-H: O=[N+]([O-])C1OC(F)C[C]1C(F)(F)[N+](=O)[O-] + [H] | 4.339

## C=CCC(=O)N(C)CC1CC1

C-C: [CH]=C + [CH2]C(=O)N(C)CC1CC1 | 4.204
C-C: [CH2]C=C + CN([C]=O)CC1CC1 | 3.047
C-N: C=CC[C]=O + C[N]CC1CC1 | 3.930
C-N: C=CCC(=O)[N]CC1CC1 + [CH3] | 3.851
C-N: C=CCC(=O)[N]C + [CH2]C1CC1 | 3.814
C-C: [CH2]N(C)C(=O)CC=C + [CH]1CC1 | 3.949
C-H: [CH]=CCC(=O)N(C)CC1CC1 + [H] | 4.830
C-H: C=[C]CC(=O)N(C)CC1CC1 + [H] | 4.657
C-H: C=C[CH]C(=O)N(C)CC1CC1 + [H] | 3.594
C-H: [CH2]N(CC1CC1)C(=O)CC=C + [H] | 3.987
C-H: C=CCC(=O)N(C)[CH]C1CC1 + [H] | 3.987
C-H: C=CCC(=O)N(C)C[C]1CC1 + [H] | 4.606
C-H: C=CCC(=O)N(C)CC1[CH]C1 + [H] | 4.725

## COc1nc(SC)c[nH]1

C-O: [CH3] + CSc1c[nH]c([O])n1 | 2.222
C-O: C[O] + CSc1c[nH][c]n1 | 4.759
C-S: COc1n[c]c[nH]1 + C[S] | 3.988
C-S: COc1nc([S])c[nH]1 + [CH3] | 2.728
C-H: [CH2]Oc1nc(SC)c[nH]1 + [H] | 4.307
C-H: [CH2]Sc1c[nH]c(OC)n1 + [H] | 4.112
C-H: COc1nc(SC)[c][nH]1 + [H] | 4.981
N-H: COC1=NC(SC)=C[N]1 + [H] | 3.467

## CSCNC(=O)NCCO

C-S: [CH3] + O=C(NC[S])NCCO | 3.268
C-S: C[S] + [CH2]NC(=O)NCCO | 2.957
C-N: [CH2]SC + [NH]C(=O)NCCO | 3.696
C-N: CSC[NH] + O=[C]NCCO | 4.145
C-N: CSCN[C]=O + [NH]CCO | 4.116
C-N: CSCNC([NH])=O + [CH2]CO | 4.057
C-C: [CH2]NC(=O)NCSC + [CH2]O | 3.596
C-O: [CH2]CNC(=O)NCSC + [OH] | 4.201
C-H: [CH2]SCNC(=O)NCCO + [H] | 4.105
C-H: CS[CH]NC(=O)NCCO + [H] | 3.980
N-H: CSC[N]C(=O)NCCO + [H] | 4.398
N-H: CSCNC(=O)[N]CCO + [H] | 4.431
C-H: CSCNC(=O)N[CH]CO + [H] | 4.133
C-H: CSCNC(=O)NC[CH]O + [H] | 4.013
O-H: CSCNC(=O)NCC[O] + [H] | 4.591